# Calculated enthalpies of isomers (gas phase, 298.15 K)

## C14H26N2OSi (±0.3 kcal/mol)

isomer,relative enthalpy (kcal/mol)
CN(C)[C@H]1CO[C@H](C#N)[C@H]2CCC[C@@]21[Si](C)(C)C,6.1
CN(C)[C@H]1CO[C@H](C#N)[C@@H]2CCC[C@]21[Si](C)(C)C,9.2
CN(C)[C@H]1CO[C@@H](C#N)[C@H]2CCC[C@]21[Si](C)(C)C,1.2
CN(C)[C@H]1CO[C@H](C#N)[C@@H]2CCC[C@@]21[Si](C)(C)C,0.0

## C5H7ClO2S (±0.4 kcal/mol)

isomer,relative enthalpy (kcal/mol)
CSCC(=O)C(=O)CCl,0.0
CS(=O)(=O)CC#CCCl,35.8
S=C(CCl)OC[C@H]1CO1,31.1
CSCOC(=O)/C=C/Cl,0.4
C[S@](=O)[C@H](C=O)/C=C\Cl,27.0

## C12H24BBrF2N2O4Si (±0.3 kcal/mol)

isomer,relative enthalpy (kcal/mol)
C[Si](C)(C)[C@H](C[C@H]1CN[C@](/C=N\O)(C(F)F)C[C@@H]1Br)OB(O)O,5.1
C[Si](C)(C)[C@H](C[C@H]1CN[C@@](/C=N\O)(C(F)F)C[C@H]1Br)OB(O)O,1.0
C[Si](C)(C)[C@H](C[C@H]1CN[C@@](/C=N/O)(C(F)F)C[C@@H]1Br)OB(O)O,0.0
C[Si](C)(C)[C@H](C[C@H]1CN[C@@](/C=N/O)(C(F)F)C[C@H]1Br)OB(O)O,4.7

## C8H14O4Si (±0.6 kcal/mol)

isomer,relative enthalpy (kcal/mol)
COC(=O)C(=O)CC(=O)[Si](C)(C)C,34.9
C[Si](C)(C)/C=C/C(=O)OCC(=O)O,15.8
C[Si](C)(C)C(=O)CC(=O)CC(=O)O,18.0
C[Si](C)(C)[C@H]1COC(=O)[C@@H]1C(=O)O,0.0
CC(=O)OC(=O)CC(=O)[Si](C)(C)C,17.6
C[Si](C)(C)C(=O)CCC(=O)C(=O)O,20.3
C[Si](C)(C)CC(=O)OC(=O)CC=O,12.9
C[Si](C)(C)CC(=O)/C=C(\O)C(=O)O,7.4

## C13H22N6O4 (±0.3 kcal/mol)

isomer,relative enthalpy (kcal/mol)
COC(=O)N1CNCC[C@H]1CC[C@H](OC)c1nncn1C(N)=O,0.0
COC(=O)N1CNCC[C@H]1CC[C@@H](OC)c1nncn1C(N)=O,1.3

## C12H11FO2 (±0.7 kcal/mol)

isomer,relative enthalpy (kcal/mol)
CC(=O)OC1=C[C@H](c2ccc(F)cc2)C1,0.0
COC(=O)[C@H]1C=C(c2ccc(F)cc2)C1,0.6